Bond strengths (computed, gas phase, 298.15 K, machine-learned potential, ±0.6 kcal/mol)

CC(=O)CCC(C=O)C1CC1:

bond  radicals formed                                bond dissociation enthalpy (kcal/mol)
C-H   CC(=O)CCC(C=O)C1[CH]C1 + hydrogen atom ([H])   108.7
C-H   CC(=O)CCC(C=O)[C]1CC1 + hydrogen atom ([H])    106.8
C-H   CC(=O)C[CH]C(C=O)C1CC1 + hydrogen atom ([H])   100.3
C-H   [CH2]C(=O)CCC(C=O)C1CC1 + hydrogen atom ([H])  96.4
C-H   CC(=O)[CH]CC(C=O)C1CC1 + hydrogen atom ([H])   91.7
C-H   CC(=O)CCC([C]=O)C1CC1 + hydrogen atom ([H])    89.7
C-C   CC(=O)CC[CH]C=O + [CH]1CC1                     89.1
C-H   CC(=O)CC[C](C=O)C1CC1 + hydrogen atom ([H])    85.9
C-C   [CH2]C(C)=O + [CH2]C(C=O)C1CC1                 85.8
C-C   acetyl radical (C[C]=O) + [CH2]CC(C=O)C1CC1    85.4
C-C   methyl radical ([CH3]) + O=[C]CCC(C=O)C1CC1    84.9
C-C   CC(=O)CC[CH]C1CC1 + formyl radical ([CH]=O)    81.4
C-C   [CH2]CC(C)=O + O=C[CH]C1CC1                    77.4

CC(=O)CCC(C=O)S(C)=O:

bond  radicals formed                                 bond dissociation enthalpy (kcal/mol)
C-H   [CH2]S(=O)C(C=O)CCC(C)=O + hydrogen atom ([H])  101.3
C-H   CC(=O)C[CH]C(C=O)S(C)=O + hydrogen atom ([H])   97.2
C-H   [CH2]C(=O)CCC(C=O)S(C)=O + hydrogen atom ([H])  96.8
C-H   CC(=O)[CH]CC(C=O)S(C)=O + hydrogen atom ([H])   92.7
C-H   CC(=O)CCC([C]=O)S(C)=O + hydrogen atom ([H])    88.9
C-H   CC(=O)CC[C](C=O)S(C)=O + hydrogen atom ([H])    88.6
C-C   methyl radical ([CH3]) + CS(=O)C(C=O)CC[C]=O    86.1
C-C   acetyl radical (C[C]=O) + [CH2]CC(C=O)S(C)=O    84.7
C-C   [CH2]C(C)=O + [CH2]C(C=O)S(C)=O                 83.2
C-C   [CH2]CC(C)=O + CS(=O)[CH]C=O                    83.0
C-C   CC(=O)CC[CH]S(C)=O + formyl radical ([CH]=O)    79.7
C-S   CC(=O)CCC(C=O)[S]=O + methyl radical ([CH3])    54.9
C-S   CC(=O)CC[CH]C=O + C[S]=O                        42.9

CC(=O)CCC(C=O)c1ccc(F)cc1:

bond  radicals formed                                      bond dissociation enthalpy (kcal/mol)
C-F   CC(=O)CCC(C=O)c1cc[c]cc1 + fluorine atom ([F])       126.6
C-H   CC(=O)CCC(C=O)c1c[c]c(F)cc1 + hydrogen atom ([H])    114.8
C-H   CC(=O)CCC(C=O)c1[c]cc(F)cc1 + hydrogen atom ([H])    112.9
C-H   CC(=O)C[CH]C(C=O)c1ccc(F)cc1 + hydrogen atom ([H])   99.7
C-H   [CH2]C(=O)CCC(C=O)c1ccc(F)cc1 + hydrogen atom ([H])  96.3
C-C   CC(=O)CC[CH]C=O + Fc1cc[c]cc1                        93.5
C-H   CC(=O)[CH]CC(C=O)c1ccc(F)cc1 + hydrogen atom ([H])   91.8
C-H   CC(=O)CCC([C]=O)c1ccc(F)cc1 + hydrogen atom ([H])    90.2
C-C   [CH2]C(C)=O + [CH2]C(C=O)c1ccc(F)cc1                 85.7
C-C   methyl radical ([CH3]) + O=[C]CCC(C=O)c1ccc(F)cc1    84.9
C-C   acetyl radical (C[C]=O) + [CH2]CC(C=O)c1ccc(F)cc1    84.8
C-H   CC(=O)CC[C](C=O)c1ccc(F)cc1 + hydrogen atom ([H])    82.6
C-C   [CH2]CC(C)=O + O=C[CH]c1ccc(F)cc1                    72.6
C-C   CC(=O)CC[CH]c1ccc(F)cc1 + formyl radical ([CH]=O)    71.8

CC(=O)CCC(C=O)c1ccc([N+](=O)[O-])cc1:

bond  radicals formed                                                 bond dissociation enthalpy (kcal/mol)
C-H   CC(=O)CCC(C=O)c1c[c]c([N+](=O)[O-])cc1 + hydrogen atom ([H])    115.5
C-H   CC(=O)CCC(C=O)c1[c]cc([N+](=O)[O-])cc1 + hydrogen atom ([H])    113.5
C-H   CC(=O)C[CH]C(C=O)c1ccc([N+](=O)[O-])cc1 + hydrogen atom ([H])   99.6
C-H   [CH2]C(=O)CCC(C=O)c1ccc([N+](=O)[O-])cc1 + hydrogen atom ([H])  96.5
C-C   CC(=O)CC[CH]C=O + O=[N+]([O-])c1cc[c]cc1                        93.5
C-H   CC(=O)[CH]CC(C=O)c1ccc([N+](=O)[O-])cc1 + hydrogen atom ([H])   92.3
C-H   CC(=O)CCC([C]=O)c1ccc([N+](=O)[O-])cc1 + hydrogen atom ([H])    90.2
C-C   [CH2]C(C)=O + [CH2]C(C=O)c1ccc([N+](=O)[O-])cc1                 86.2
C-C   methyl radical ([CH3]) + O=[C]CCC(C=O)c1ccc([N+](=O)[O-])cc1    85.6
C-C   acetyl radical (C[C]=O) + [CH2]CC(C=O)c1ccc([N+](=O)[O-])cc1    85.2
C-H   CC(=O)CC[C](C=O)c1ccc([N+](=O)[O-])cc1 + hydrogen atom ([H])    82.6
C-C   [CH2]CC(C)=O + O=C[CH]c1ccc([N+](=O)[O-])cc1                    73.8
C-N   CC(=O)CCC(C=O)c1cc[c]cc1 + O=[N+][O-]                           73.8
C-C   CC(=O)CC[CH]c1ccc([N+](=O)[O-])cc1 + formyl radical ([CH]=O)    70.2

CC(=O)CCCC=O:

bond  radicals formed                          bond dissociation enthalpy (kcal/mol)
C-H   CC(=O)C[CH]CC=O + hydrogen atom ([H])    99.7
C-H   [CH2]C(=O)CCCC=O + hydrogen atom ([H])   96.4
C-H   CC(=O)[CH]CCC=O + hydrogen atom ([H])    92.0
C-H   CC(=O)CC[CH]C=O + hydrogen atom ([H])    90.7
C-H   CC(=O)CCC[C]=O + hydrogen atom ([H])     89.4
C-C   methyl radical ([CH3]) + O=[C]CCCC=O     84.9
C-C   [CH2]C(C)=O + [CH2]CC=O                  84.8
C-C   [CH2]CCC(C)=O + formyl radical ([CH]=O)  84.7
C-C   acetyl radical (C[C]=O) + [CH2]CCC=O     84.7
C-C   [CH2]CC(C)=O + [CH2]C=O                  83.7

CC(=O)NC(C=O)Cc1ccc(C)cc1:

bond  radicals formed                                      bond dissociation enthalpy (kcal/mol)
C-H   CC(=O)NC(C=O)Cc1[c]cc(C)cc1 + hydrogen atom ([H])    112.7
C-H   CC(=O)NC(C=O)Cc1c[c]c(C)cc1 + hydrogen atom ([H])    112.5
N-H   CC(=O)[N]C(C=O)Cc1ccc(C)cc1 + hydrogen atom ([H])    109.7
C-C   [CH2]C(C=O)NC(C)=O + Cc1cc[c]cc1                     105.3
C-C   CC(=O)NC(C=O)Cc1cc[c]cc1 + methyl radical ([CH3])    103.4
C-N   acetyl radical (C[C]=O) + Cc1ccc(CC([NH])C=O)cc1     98.8
C-H   [CH2]C(=O)NC(C=O)Cc1ccc(C)cc1 + hydrogen atom ([H])  98.5
C-H   CC(=O)NC([C]=O)Cc1ccc(C)cc1 + hydrogen atom ([H])    91.3
C-H   CC(=O)NC([CH]c1ccc(C)cc1)C=O + hydrogen atom ([H])   90.6
C-C   methyl radical ([CH3]) + Cc1ccc(CC(C=O)N[C]=O)cc1    89.5
C-H   [CH2]c1ccc(CC(C=O)NC(C)=O)cc1 + hydrogen atom ([H])  89.4
C-N   CC([NH])=O + Cc1ccc(C[CH]C=O)cc1                     88.4
C-H   CC(=O)N[C](C=O)Cc1ccc(C)cc1 + hydrogen atom ([H])    80.1
C-C   CC(=O)N[CH]Cc1ccc(C)cc1 + formyl radical ([CH]=O)    79.5
C-C   CC(=O)N[CH]C=O + [CH2]c1ccc(C)cc1                    58.9